A distorted molecule, calculated positions (Å) and forces (meV/Å, ±9). Atoms in the order of the SMILES, hydrogens last

## CCCC(=O)N(C)CC

Energy above the relaxed shape: 1533 meV

C1: at (2.731, -1.291, 0.748); force (1372, -2829, -1538)
C2: at (2.114, -1.663, -0.605); force (-4398, 353, 1367)
C3: at (1.029, -0.555, -1.077); force (3465, 293, 1862)
C4: at (-0.198, -0.571, -0.152); force (1832, -2490, -1007)
O5: at (-0.406, -1.473, 0.667); force (300, 815, -149)
N6: at (-1.063, 0.345, -0.469); force (-4290, 3544, 1099)
C7: at (-0.879, 1.535, -1.312); force (1581, 70, 558)
C8: at (-2.278, 0.504, 0.458); force (-2086, -4739, -6008)
C9: at (-2.112, 1.191, 1.642); force (2835, 4714, 3138)
H10: at (2.026, -1.294, 1.526); force (-834, 219, 916)
H11: at (3.268, -0.392, 0.637); force (494, 1285, 176)
H12: at (3.505, -2.099, 0.947); force (-822, 966, 137)
H13: at (2.838, -1.718, -1.344); force (1345, -382, -1413)
H14: at (1.458, -2.610, -0.534); force (1508, 1148, -78)
H15: at (1.624, 0.462, -0.920); force (-1452, -1731, -674)
H16: at (0.824, -0.738, -2.132); force (-343, 342, 136)
H17: at (-1.841, 1.912, -1.683); force (362, -453, 7)
H18: at (-0.158, 1.296, -2.115); force (-734, 286, 222)
H19: at (-0.406, 2.346, -0.697); force (-435, -485, -550)
H20: at (-2.571, -0.584, 0.653); force (334, 1416, -139)
H21: at (-3.154, 0.906, -0.209); force (1696, -493, 1120)
H22: at (-1.273, 0.841, 2.241); force (-109, -425, 60)
H23: at (-2.974, 1.217, 2.247); force (-1091, -145, 649)
H24: at (-1.827, 2.292, 1.471); force (-529, -1278, 111)